Computed bond dissociation enthalpies (isolated molecules, 298.15 K, from a machine-learned potential, ±1.9 kJ/mol)

NNc1cncnn1:

| bond | radicals formed | bond dissociation enthalpy (kJ/mol) |
| --- | --- | --- |
| N-N | [NH2] (amino radical) + [NH]c1cncnn1 | 252 |
| C-N | [NH]N + [c]1cncnn1 | 362 |
| N-H | [NH]Nc1cncnn1 + [H] (hydrogen atom) | 342 |
| N-H | N[N]c1cncnn1 + [H] (hydrogen atom) | 309 |
| C-H | NNc1[c]ncnn1 + [H] (hydrogen atom) | 431 |
| C-H | NNc1cn[c]nn1 + [H] (hydrogen atom) | 467 |

CC(=O)C=CN=[N+]=[N-]:

| bond | radicals formed | bond dissociation enthalpy (kJ/mol) |
| --- | --- | --- |
| C-C | [CH3] (methyl radical) + [N-]=[N+]=NC=C[C]=O | 353 |
| C-C | C[C]=O (acetyl radical) + [CH]=CN=[N+]=[N-] | 412 |
| C-N | [CH]=CC(C)=O + [N]=[N+]=[N-] | 364 |
| C-H | [CH2]C(=O)C=CN=[N+]=[N-] + [H] (hydrogen atom) | 401 |
| C-H | CC(=O)[C]=CN=[N+]=[N-] + [H] (hydrogen atom) | 472 |
| C-H | CC(=O)C=[C]N=[N+]=[N-] + [H] (hydrogen atom) | 454 |